Tautomers, computed (isolated molecules, 298.15 K, machine-learned potential, ±0.03 eV)

tautomer A: tautomer B, ΔH (A to B) (eV), ΔG (A to B) (eV)
O=[N+]([O-])c1ccc(CC(=CO)CCl)cc1: O=CC(CCl)Cc1ccc([N+](=O)[O-])cc1, -0.267, -0.262